# Calculated enthalpies of homolysis (isolated molecules, 298.15 K, some bonds left out, from a machine-learned potential, ±0.5 kcal/mol)

## CC(C)NC(N)=S

bond	radicals formed	enthalpy of homolysis (kcal/mol)
C-N	C[CH]C + [NH]C(N)=S	80.3
C-C	[CH3] + C[CH]NC(N)=S	82.3
C-N	CC(C)N[C]=S + [NH2]	91.6
C-N	CC(C)[NH] + N[C]=S	92.2
C-H	C[C](C)NC(N)=S + [H]	93.5
N-H	CC(C)NC([NH])=S + [H]	96.3
N-H	CC(C)[N]C(N)=S + [H]	96.7
C-H	[CH2]C(C)NC(N)=S + [H]	101.9

## CCNC(=S)NC(=O)O

bond	radicals formed	enthalpy of homolysis (kcal/mol)
C-C	[CH3] + [CH2]NC(=S)NC(=O)O	83.1
C-N	[CH2]C + [NH]C(=S)NC(=O)O	84.1
C-N	CCNC([NH])=S + O=[C]O	96.0
N-H	CCNC(=S)[N]C(=O)O + [H]	97.2
C-N	CC[NH] + O=C(O)N[C]=S	100.2
C-N	CCN[C]=S + [NH]C(=O)O	100.9
N-H	CC[N]C(=S)NC(=O)O + [H]	101.0
O-H	CCNC(=S)NC([O])=O + [H]	101.3
C-H	[CH2]CNC(=S)NC(=O)O + [H]	102.4
C-O	CCNC(=S)N[C]=O + [OH]	110.6

## CCNC(=S)NCF

bond	radicals formed	enthalpy of homolysis (kcal/mol)
C-N	[CH2]C + [NH]C(=S)NCF	81.2
C-C	[CH3] + [CH2]NC(=S)NCF	84.3
C-N	CCNC([NH])=S + [CH2]F	86.1
C-N	CCN[C]=S + [NH]CF	89.6
C-N	CC[NH] + FCN[C]=S	93.0
C-H	C[CH]NC(=S)NCF + [H]	93.3
N-H	CC[N]C(=S)NCF + [H]	97.6
C-H	CCNC(=S)N[CH]F + [H]	98.1
N-H	CCNC(=S)[N]CF + [H]	100.0
C-H	[CH2]CNC(=S)NCF + [H]	102.4
C-F	[CH2]NC(=S)NCC + [F]	108.5

## CN(C)NC(=S)NCF

bond	radicals formed	enthalpy of homolysis (kcal/mol)
N-N	C[N]C + [NH]C(=S)NCF	60.0
C-N	[CH3] + C[N]NC(=S)NCF	64.2
C-N	CN(C)[NH] + FCN[C]=S	76.0
N-H	CN(C)[N]C(=S)NCF + [H]	84.4
C-N	CN(C)NC([NH])=S + [CH2]F	87.2
C-N	CN(C)N[C]=S + [NH]CF	92.1
C-H	[CH2]N(C)NC(=S)NCF + [H]	95.8
C-H	CN(C)NC(=S)N[CH]F + [H]	98.1
N-H	CN(C)NC(=S)[N]CF + [H]	99.6
C-F	[CH2]NC(=S)NN(C)C + [F]	108.4